Calculated forces (±9 kJ/mol/nm), one bond to hydrogen stretched or pressed. Atoms in the order of the SMILES, hydrogens last

molecule,bond,relaxed length (nm),length (nm),"force on H, away from its neighbour (kJ/mol/nm)",energy above the relaxed shape (kJ/mol)
CCNC(=S)NC1CC1,C2–H14,0.1089,0.1307,-3742,50.0
CB(C)COc1ccccc1,C3–H17,0.1094,0.1312,-3759,50.4